A relaxed molecule, calculated positions (Å). Atoms in no particular order

H1: at (2.844, -0.882, 2.222)
H2: at (2.042, -1.938, 1.060)
H3: at (1.029, 2.043, 0.998)
C4: at (0.077, 0.197, -2.406)
H5: at (-1.275, 1.559, 1.426)
O6: at (-2.172, 1.299, -3.064)
C7: at (-0.292, -0.301, 0.866)
C8: at (-1.752, 1.212, -0.548)
H9: at (2.584, 1.377, 1.737)
O10: at (-2.225, -0.936, -1.989)
H11: at (-2.370, 2.097, -0.623)
H12: at (1.359, -1.736, 2.666)
H13: at (-1.788, -1.695, 0.340)
S14: at (-1.653, 0.375, -2.099)
C15: at (1.584, 1.193, 1.369)
H16: at (0.527, 1.184, -2.452)
H17: at (0.145, -0.302, -3.370)
H18: at (-0.200, -2.411, 0.962)
C19: at (-1.142, 0.877, 0.591)
H20: at (0.524, -0.414, -1.628)
C21: at (-0.789, -1.539, 0.718)
C22: at (1.070, -0.046, 1.369)
C23: at (1.874, -1.215, 1.859)

Bonds of each atom but hydrogen, with their lengths:
C4: S14 1.766, H16 1.086, H17 1.088, H20 1.086
O6: S14 1.433
C7: C19 1.478, C21 1.342, C22 1.474
C8: H11 1.082, S14 1.765, C19 1.335
O10: S14 1.435
S14: C4 1.766, O6 1.433, C8 1.765, O10 1.435
C15: H3 1.081, H9 1.081, C22 1.341
C19: H5 1.086, C7 1.478, C8 1.335
C21: C7 1.342, H13 1.079, H18 1.080
C22: C7 1.474, C15 1.341, C23 1.501
C23: H1 1.088, H2 1.091, H12 1.090, C22 1.501

Double bonds: O6=S14, C7=C21, C8=C19, O10=S14, C15=C22

C19=C8 Z: C7 and S14 on the same side

SMILES: C=C(C)C(=C)/C=C\S(C)(=O)=O

Atoms in the order of the SMILES: C15, C22, C23, C7, C21, C19, C8, S14, C4, O10, O6